Electron affinities of radicals, calculated (isolated molecules, 298.15 K, from a machine-learned potential, ±2 kJ/mol)

radical: anion | electron affinity (kJ/mol)
CSC1CCC[C](C(N)=O)O1: CSC1CCC[C-](C(N)=O)O1 | 132.6
CSC1CCCC(C([NH])=O)O1: CSC1CCCC(C([NH-])=O)O1 | 298.1
CSC1CCCC(C[O])O1: CSC1CCCC(C[O-])O1 | 201.1